Conformers, computed (isolated molecules, atoms numbered as in the SMILES, hydrogens last, from a machine-learned potential, ±0.4 kJ/mol):

**O=C(Nc1cccc(CCO)c1)C1(B(O)O)CCCCC1**

| conformer | shape | ΔE (kJ/mol) |
| --- | --- | --- |
| 1 | O1-C2-N3-C4 0°; C2-N3-C4-C5 -177°; C7-C8-C9-C10 -82°; C8-C9-C10-O11 -64°; C9-C10-O11-H30 55°; C2 on C13 axial; B14 on C13 equatorial; hydrogen bond O16-H···O1 2.00 Å | 0.00 |
| 2 | O1-C2-N3-C4 0°; C2-N3-C4-C5 0°; C7-C8-C9-C10 88°; C8-C9-C10-O11 177°; C9-C10-O11-H30 64°; C2 on C13 equatorial; B14 on C13 axial; hydrogen bond N3-H···O15 2.23 Å | 15.65 |
| 3 | O1-C2-N3-C4 2°; C2-N3-C4-C5 171°; C7-C8-C9-C10 -96°; C8-C9-C10-O11 179°; C9-C10-O11-H30 177°; C2 on C13 axial; B14 on C13 equatorial | 17.47 |
| 4 | O1-C2-N3-C4 -1°; C2-N3-C4-C5 -3°; C7-C8-C9-C10 -98°; C8-C9-C10-O11 -70°; C9-C10-O11-H30 171°; C2 on C13 axial; B14 on C13 equatorial | 18.78 |
| 5 | O1-C2-N3-C4 1°; C2-N3-C4-C5 -3°; C7-C8-C9-C10 -85°; C8-C9-C10-O11 178°; C9-C10-O11-H30 64°; C2 on C13 axial; B14 on C13 equatorial | 19.00 |

**O=C(Nc1cccc(CO)c1)[C@H]1CCc2cncnc21**

| conformer | shape | ΔE (kJ/mol) |
| --- | --- | --- |
| 1 | O1-C2-N3-C4 -1°; C2-N3-C4-C5 4°; C7-C8-C9-O10 134°; C8-C9-O10-H27 -56°; O1-C2-C12-C13 28°; hydrogen bond N3-H···N19 1.98 Å | 0.00 |
| 2 | O1-C2-N3-C4 -1°; C2-N3-C4-C5 8°; C7-C8-C9-O10 -136°; C8-C9-O10-H27 56°; O1-C2-C12-C13 13°; hydrogen bond N3-H···N19 2.16 Å | 0.31 |
| 3 | O1-C2-N3-C4 0°; C2-N3-C4-C5 -179°; C7-C8-C9-O10 -68°; C8-C9-O10-H27 -54°; O1-C2-C12-C13 26°; hydrogen bond N3-H···N19 1.99 Å | 0.58 |
| 4 | O1-C2-N3-C4 -2°; C2-N3-C4-C5 7°; C7-C8-C9-O10 -179°; C8-C9-O10-H27 -179°; O1-C2-C12-C13 27°; hydrogen bond N3-H···N19 1.98 Å | 3.42 |
| 5 | O1-C2-N3-C4 0°; C2-N3-C4-C5 -175°; C7-C8-C9-O10 11°; C8-C9-O10-H27 -177°; O1-C2-C12-C13 27°; hydrogen bond N3-H···N19 1.99 Å | 3.74 |